Computed isomers (gas phase, 298.15 K, ±0.2 kcal/mol)

C13H24F2N4O3S

| isomer | ΔH relative to the lowest isomer listed (kcal/mol) |
| --- | --- |
| CS[C@@]1(C)C[C@@](C#N)(N(C)CNO)C[C@@H](NOCO)[C@H]1C(F)F | 0.0 |
| CS[C@@]1(C)C[C@@](C#N)(N(C)CNO)C[C@@H](NOCO)[C@@H]1C(F)F | 0.6 |
| CS[C@@]1(C)C[C@@](C#N)(N(C)CNO)C[C@H](NOCO)[C@@H]1C(F)F | 3.3 |

C13H17N

| isomer | ΔH relative to the lowest isomer listed (kcal/mol) |
| --- | --- |
| c1ccc2c(c1)CC[C@@H]1CCNC[C@H]21 | 0.7 |
| c1ccc2c(c1)CC[C@@H]1CCNC[C@@H]21 | 0.0 |

C6H10O3S

| isomer | ΔH relative to the lowest isomer listed (kcal/mol) |
| --- | --- |
| CSCOC(=O)/C=C/CO | 0.0 |
| CSCOC(=O)/C=C\CO | 0.5 |